**Heats of reaction, calculated (isolated molecules, 298.15 K, ±3 kJ/mol)**

reaction                                                                                                   type                                                heat of reaction (kJ/mol)  ΔG (kJ/mol)
COC1CCN(S(C)(=O)=O)CC1 + ClCl (chlorine) ⇌ COC1CCN(S(=O)(=O)CCl)CC1 + Cl (hydrogen chloride)               chlorination of a saturated carbon                  -91.9                      -89.5
COC1CCN(S(C)(=O)=O)CC1 + ClCl (chlorine) ⇌ COC1(Cl)CCN(S(C)(=O)=O)CC1 + Cl (hydrogen chloride)             chlorination of a saturated carbon                  -147.4                     -141.9
O=C(O)c1ccc2cccc(S)c2c1 + C (methane) ⇌ Cc1ccc2cccc(S)c2c1 + O=CO (formic acid)                            exchange of groups with methane                     40.3                       30.0
O=C(O)c1ccc2cccc(S)c2c1 + CN (methylamine) ⇌ CNC(=O)c1ccc2cccc(S)c2c1 + O (water)                          condensation of the acid with methylamine           -25.3                      -22.5
O=C(O)c1ccc2cccc(S)c2c1 + O[N+](=O)[O-] (nitric acid) ⇌ O=C(O)c1cc([N+](=O)[O-])c2cccc(S)c2c1 + O (water)  nitration of the aromatic ring with nitric acid     -104.5                     -98.6
O=C(O)c1ccc2cccc(S)c2c1 + O[N+](=O)[O-] (nitric acid) ⇌ O=C(O)c1cc2c(S)cccc2cc1[N+](=O)[O-] + O (water)    nitration of the aromatic ring with nitric acid     -94.8                      -87.9
O=C(O)c1ccc2cccc(S)c2c1 + ClCl (chlorine) ⇌ O=C(O)c1ccc2cccc(S)c2c1Cl + Cl (hydrogen chloride)             chlorination of the aromatic ring                   -58.7                      -56.3
O=C(O)c1ccc2cccc(S)c2c1 + CO (methanol) ⇌ COC(=O)c1ccc2cccc(S)c2c1 + O (water)                             esterification with methanol                        -22.3                      -17.4
O=C(O)c1ccc2cccc(S)c2c1 ⇌ Sc1cccc2ccccc12 (1-mercaptonaphthalene) + O=C=O (carbon dioxide)                 loss of carbon dioxide                              -16.1                      -60.9
O=C(O)c1ccc2cccc(S)c2c1 + ClCl (chlorine) ⇌ O=C(O)c1cc2c(S)cccc2cc1Cl + Cl (hydrogen chloride)             chlorination of the aromatic ring                   -98.3                      -95.8
C=CC(OC=N)c1ccncc1 + ClCl (chlorine) ⇌ C=CC(OC=N)c1ccnc(Cl)c1 + Cl (hydrogen chloride)                     chlorination of the aromatic ring                   -129.5                     -126.7
C=CC(OC=N)c1ccncc1 + C=CC=C (1,3-butadiene) ⇌ N=COC(c1ccncc1)C1CC=CCC1                                     Diels-Alder reaction with 1,3-butadiene             -175.4                     -113.6
C=CC(OC=N)c1ccncc1 + O[N+](=O)[O-] (nitric acid) ⇌ C=CC(OC=N)c1ccnc([N+](=O)[O-])c1 + O (water)            nitration of the aromatic ring with nitric acid     -121.6                     -115.0
C=CC(OC=N)c1ccncc1 + [H][H] (hydrogen) ⇌ CCC(OC=N)c1ccncc1                                                 hydrogenation of the C=C bond                       -135.6                     -100.1
C=CC(OC=N)c1ccncc1 + ClCl (chlorine) ⇌ C=CC(Cl)(OC=N)c1ccncc1 + Cl (hydrogen chloride)                     chlorination of a saturated carbon                  -107.8                     -102.8
C=CC(OC=N)c1ccncc1 + O (water) ⇌ CC(O)C(OC=N)c1ccncc1                                                      addition of water to the C=C bond                   -63.6                      -16.1
C=CC(OC=N)c1ccncc1 + O (water) ⇌ N=COC(CCO)c1ccncc1                                                        addition of water to the C=C bond                   -44.6                      1.0
C=CC(OC=N)c1ccncc1 + BrBr (bromine) ⇌ N=COC(c1ccncc1)C(Br)CBr                                              addition of bromine to the C=C bond                 -123.3                     -74.0
NC(=O)C(O)C(=O)CF + [H][H] (hydrogen) ⇌ NC(=O)C(O)C(O)CF                                                   hydrogenation of the C=O bond                       -83.7                      -47.0
NC(=O)C(O)C(=O)CF + ClCl (chlorine) ⇌ NC(=O)C(O)(Cl)C(=O)CF + Cl (hydrogen chloride)                       chlorination of a saturated carbon                  -120.0                     -117.3
NC(=O)C(O)C(=O)CF + O (water) ⇌ NC(=O)C(O)C(O)(O)CF                                                        hydration of the carbonyl group                     -38.7                      11.2
NC(=O)C(O)C(=O)CF ⇌ NC(=O)C(=O)C(=O)CF + [H][H] (hydrogen)                                                 loss of hydrogen from the alcohol                   117.7                      76.4
NC(=O)C(O)C(=O)CF + ClCl (chlorine) ⇌ NC(=O)C(O)C(=O)C(F)Cl + Cl (hydrogen chloride)                       chlorination of a saturated carbon                  -115.3                     -113.1
NC(=O)C(O)C(=O)CF + NO (hydroxylamine) ⇌ NC(=O)C(O)C(CF)=NO + O (water)                                    oxime formation                                     -47.9                      -41.1
NC(=O)C(O)C(=O)CF + C (methane) ⇌ CC(N)=O (acetamide) + O=C(CO)CF                                          exchange of groups with methane                     26.5                       8.0
NC(=O)C(O)C(=O)CF + CN (methylamine) ⇌ CN=C(CF)C(O)C(N)=O + O (water)                                      imine formation with methylamine                    -14.4                      -10.0
O=C1CCC(F)CC1 + [H][H] (hydrogen) ⇌ OC1CCC(F)CC1                                                           hydrogenation of the C=O bond                       -64.1                      -26.0
O=C1CCC(F)CC1 + CN (methylamine) ⇌ CN=C1CCC(F)CC1 + O (water)                                              imine formation with methylamine                    -1.5                       2.8
O=C1CCC(F)CC1 + ClCl (chlorine) ⇌ O=C1CCC(F)(Cl)CC1 + Cl (hydrogen chloride)                               chlorination of a saturated carbon                  -134.4                     -131.2
O=C1CCC(F)CC1 + ClCl (chlorine) ⇌ O=C1CCC(F)CC1Cl + Cl (hydrogen chloride)                                 chlorination of a saturated carbon                  -113.4                     -110.9
O=C1CCC(F)CC1 + NO (hydroxylamine) ⇌ ON=C1CCC(F)CC1 + O (water)                                            oxime formation                                     -47.3                      -40.5
O=C1CCC(F)CC1 + O (water) ⇌ OC1(O)CCC(F)CC1                                                                hydration of the carbonyl group                     -32.2                      18.1
O=C1CCC(F)CC1 + CO (methanol) ⇌ COC1(O)CCC(F)CC1                                                           addition of methanol to the carbonyl group          -47.2                      9.7
O=C1CCC(F)CC1 + C#N (hydrogen cyanide) ⇌ N#CC1(O)CCC(F)CC1                                                 addition of hydrogen cyanide to the carbonyl group  -54.7                      -6.5